Conformers (calculated, gas phase, atoms numbered as in the SMILES, hydrogens last, from a machine-learned potential, ±0.1 kcal/mol)

C[C@@H]1[C@H]2[C@@H](CO)CCN[C@@H]2N1[C@@H](C)[C@H](F)NN:

| conformer | shape | energy above the lowest (kcal/mol) |
| --- | --- | --- |
| 1 | C3-C4-C5-O6 174°; C4-C5-O6-H26 61°; C10-N11-C12-C13 168°; N11-C12-C14-F15 75°; C12-C14-N16-N17 177° | 0.00 |
| 2 | C3-C4-C5-O6 -179°; C4-C5-O6-H26 64°; C10-N11-C12-C13 -171°; N11-C12-C14-F15 79°; C12-C14-N16-N17 -172°; C2 on C3 equatorial; C5 on C4 axial; N11 on C10 equatorial; hydrogen bond N16-H···N9 2.14 Å | 1.31 |
| 3 | C3-C4-C5-O6 -179°; C4-C5-O6-H26 63°; C10-N11-C12-C13 155°; N11-C12-C14-F15 -172°; C12-C14-N16-N17 -170°; C2 on C3 equatorial; C5 on C4 axial; N11 on C10 equatorial; hydrogen bond N16-H···N9 2.03 Å | 2.55 |
| 4 | C3-C4-C5-O6 -64°; C4-C5-O6-H26 -175°; C10-N11-C12-C13 76°; N11-C12-C14-F15 -66°; C12-C14-N16-N17 -173°; C2 on C3 equatorial; C5 on C4 axial; N11 on C10 equatorial | 3.66 |
| 5 | C3-C4-C5-O6 -173°; C4-C5-O6-H26 -67°; C10-N11-C12-C13 92°; N11-C12-C14-F15 73°; C12-C14-N16-N17 -175°; C2 on C3 equatorial; C5 on C4 axial; N11 on C10 equatorial | 3.85 |

N=C(CF)CCF:

| conformer | shape | energy above the lowest (kcal/mol) |
| --- | --- | --- |
| 1 | N1-C2-C3-F4 0°; N1-C2-C5-C6 87°; C2-C5-C6-F7 64° | 0.00 |
| 2 | N1-C2-C3-F4 0°; N1-C2-C5-C6 0°; C2-C5-C6-F7 179° | 0.11 |
| 3 | N1-C2-C3-F4 -2°; N1-C2-C5-C6 72°; C2-C5-C6-F7 177° | 1.39 |
| 4 | N1-C2-C3-F4 -147°; N1-C2-C5-C6 -2°; C2-C5-C6-F7 -180° | 2.35 |
| 5 | N1-C2-C3-F4 140°; N1-C2-C5-C6 131°; C2-C5-C6-F7 -55° | 2.71 |

C=C(O)Cc1ccc(C(F)(F)F)cc1:

| conformer | shape | energy above the lowest (kcal/mol) |
| --- | --- | --- |
| 1 | C1-C2-O3-H17 0°; C1-C2-C4-C5 0°; C2-C4-C5-C6 -89°; C7-C8-C9-F10 151° | 0.00 |
| 2 | C1-C2-O3-H17 0°; C1-C2-C4-C5 0°; C2-C4-C5-C6 89°; C7-C8-C9-F10 152° | 0.01 |
| 3 | C1-C2-O3-H17 -2°; C1-C2-C4-C5 114°; C2-C4-C5-C6 114°; C7-C8-C9-F10 27° | 0.41 |
| 4 | C1-C2-O3-H17 -164°; C1-C2-C4-C5 125°; C2-C4-C5-C6 118°; C7-C8-C9-F10 -32° | 1.27 |
| 5 | C1-C2-O3-H17 -180°; C1-C2-C4-C5 0°; C2-C4-C5-C6 90°; C7-C8-C9-F10 30° | 2.06 |